Reaction energies, computed (gas phase, 298.15 K, machine-learned potential, ±0.7 kcal/mol)

reaction: type; heat of reaction (kcal/mol)
NC(=O)C1CN(C(=O)O)CCO1 ⇌ N#CC1CN(C(=O)O)CCO1 + water (O): reverse of the addition of water to the C≡N bond; 23.4
COC(=O)N1CCOC(C#N)C1 + water (O) ⇌ N#CC1CN(C(=O)O)CCO1 + methanol (CO): reverse of the esterification with methanol; 4.4
N#CC1CN(C(=O)O)CC(Cl)O1 + hydrogen chloride (Cl) ⇌ N#CC1CN(C(=O)O)CCO1 + chlorine (ClCl): reverse of the chlorination of a saturated carbon; 31.1
N#CC1(Cl)CN(C(=O)O)CCO1 + hydrogen chloride (Cl) ⇌ N#CC1CN(C(=O)O)CCO1 + chlorine (ClCl): reverse of the chlorination of a saturated carbon; 27.8
CNC(=O)N1CCOC(C#N)C1 + water (O) ⇌ N#CC1CN(C(=O)O)CCO1 + methylamine (CN): reverse of the condensation of the acid with methylamine; 3.6
hydrogen cyanide (C#N) + CC1CN(C(=O)O)CCO1 ⇌ N#CC1CN(C(=O)O)CCO1 + methane (C): reverse of the exchange of groups with methane; -2.4